Bond lengths and angles (computed, isolated molecules, atoms numbered as in the SMILES, hydrogens last):

NC[C@]1(S(N)(=O)=O)[C@@H]2CCN[C@@H]21

bond: length (Å)
- N1-C2: 1.469
- C2-C3: 1.507
- C3-S4: 1.770
- S4-N5: 1.636
- S4=O6: 1.426
- S4=O7: 1.431
- C3-C8: 1.520
- C8-C9: 1.520
- C9-C10: 1.538
- C10-N11: 1.479
- N11-C12: 1.451
- C12-C3: 1.510
- C12-C8: 1.496

angle: value (degrees)
- N1-C2-C3: 109.9
- C2-C3-S4: 114.0
- C2-C3-C8: 123.0
- C2-C3-C12: 120.5
- S4-C3-C8: 114.0
- S4-C3-C12: 115.5
- C8-C3-C12: 59.2
- C3-S4-N5: 105.6
- C3-S4-O6: 106.9
- C3-S4-O7: 108.1
- N5-S4-O6: 107.5
- N5-S4-O7: 106.5
- O6-S4-O7: 121.2
- C3-C8-C9: 118.6

NC[C@@]1(S)[C@@H](Br)[C@@H]1OCCS(=O)(=O)CCCO

bond: length (Å)
- N1-C2: 1.468
- C2-C3: 1.512
- C3-S4: 1.785
- C3-C5: 1.513
- C5-Br6: 1.911
- C5-C7: 1.480
- C7-O8: 1.378
- O8-C9: 1.429
- C9-C10: 1.515
- C10-S11: 1.774
- S11=O12: 1.435
- S11=O13: 1.437
- S11-C14: 1.778
- C14-C15: 1.531
- C15-C16: 1.515
- C16-O17: 1.415
- C7-C3: 1.531

angle: value (degrees)
- N1-C2-C3: 111.2
- C2-C3-S4: 116.1
- C2-C3-C5: 118.2
- C2-C3-C7: 118.2
- S4-C3-C5: 113.6
- S4-C3-C7: 119.7
- C5-C3-C7: 58.2
- C3-C5-Br6: 121.7
- C3-C5-C7: 61.5
- Br6-C5-C7: 121.3
- C5-C7-O8: 116.5
- C5-C7-C3: 60.3
- O8-C7-C3: 122.6
- C7-O8-C9: 114.3

NC[C@@]1(S)[C@H](Br)[C@@H]1OCCS(=O)(=O)CCCO

bond: length (Å)
- N1-C2: 1.450
- C2-C3: 1.521
- C3-S4: 1.785
- C3-C5: 1.510
- C5-Br6: 1.899
- C5-C7: 1.493
- C7-O8: 1.379
- O8-C9: 1.422
- C9-C10: 1.508
- C10-S11: 1.781
- S11=O12: 1.444
- S11=O13: 1.435
- S11-C14: 1.778
- C14-C15: 1.526
- C15-C16: 1.523
- C16-O17: 1.415
- C7-C3: 1.523

angle: value (degrees)
- N1-C2-C3: 115.7
- C2-C3-S4: 113.1
- C2-C3-C5: 115.3
- C2-C3-C7: 118.4
- S4-C3-C5: 121.8
- S4-C3-C7: 119.2
- C5-C3-C7: 59.0
- C3-C5-Br6: 123.6
- C3-C5-C7: 60.9
- Br6-C5-C7: 120.5
- C5-C7-O8: 116.3
- C5-C7-C3: 60.1
- O8-C7-C3: 118.6
- C7-O8-C9: 111.5